Bonds broken and formed (calculated, gas phase, 298.15 K, bond dissociation enthalpies in kcal/mol, ±0.5 kcal/mol)

Nc1ccc(O)cn1 + C → Cc1ccc(N)nc1 + O
Broken: C-O in Nc1ccc(O)cn1 110.5, C-H in C 104.7
Formed: C-C in Cc1ccc(N)nc1 104.6, O-H in O 118.6
ΔH = 215.2 - 223.2 = -8.0 kcal/mol

O=Cc1ccc(F)nc1 + N → NC(=O)c1ccc(F)nc1 + [H][H]
Broken: C-H in O=Cc1ccc(F)nc1 91.3, N-H in N 107.2
Formed: C-N in NC(=O)c1ccc(F)nc1 98.8, H-H in [H][H] 104.1
ΔH = 198.5 - 202.9 = -4.4 kcal/mol

O=Cc1ccc(S)nc1 + Cl → O=CCl + Sc1ccccn1
Broken: C-C in O=Cc1ccc(S)nc1 100.2, Cl-H in Cl 103.0
Formed: C-Cl in O=CCl 82.9, C-H in Sc1ccccn1 114.1
ΔH = 203.2 - 197.0 = 6.2 kcal/mol

OCc1ccc(F)nc1 + [H][H] → Fc1ccccn1 + CO
Broken: C-C in OCc1ccc(F)nc1 101.0, H-H in [H][H] 104.1
Formed: C-H in Fc1ccccn1 114.8, C-H in CO 96.0
ΔH = 205.1 - 210.8 = -5.7 kcal/mol